**Computed enthalpies of isomers (isolated molecules, 298.15 K, machine-learned potential, ±1.2 kJ/mol)**

C14H15BN2O2

isomer: relative enthalpy (kJ/mol)
- Cc1cc(C)c(B(O)O)c(/C=C/c2cncnc2)c1: 0
- Cc1cc(C)c(B(O)O)c(/C=C\c2cncnc2)c1: 0

C12H26FN3O2Si

- CO[C@]12CCOC[C@@]1([Si](C)(C)C)[C@H](F)[C@H](NN)CN2: 0
- CO[C@]12CCOC[C@]1([Si](C)(C)C)[C@H](F)[C@H](NN)CN2: 10
- CO[C@]12CCOC[C@]1([Si](C)(C)C)[C@@H](F)[C@@H](NN)CN2: 19
- CO[C@]12CCOC[C@]1([Si](C)(C)C)[C@H](F)[C@@H](NN)CN2: 23